Computed enthalpies of homolysis (isolated molecules, 298.15 K, some bonds left out, ±2 kJ/mol)

FC(F)(F)CS

{"bond": "C-F", "radicals_formed": "fluorine atom ([F]) + F[C](F)CS", "enthalpy_of_homolysis_kj_per_mol": 526.6}
{"bond": "C-H", "radicals_formed": "FC(F)(F)[CH]S + hydrogen atom ([H])", "enthalpy_of_homolysis_kj_per_mol": 397.6}
{"bond": "C-C", "radicals_formed": "F[C](F)F + [CH2]S", "enthalpy_of_homolysis_kj_per_mol": 387.7}
{"bond": "S-H", "radicals_formed": "FC(F)(F)C[S] + hydrogen atom ([H])", "enthalpy_of_homolysis_kj_per_mol": 367.7}
{"bond": "C-S", "radicals_formed": "[CH2]C(F)(F)F + sulfanyl radical ([SH])", "enthalpy_of_homolysis_kj_per_mol": 315.7}

O=CCP

{"bond": "C-H", "radicals_formed": "O=[C]CP + hydrogen atom ([H])", "enthalpy_of_homolysis_kj_per_mol": 374.2}
{"bond": "C-H", "radicals_formed": "O=C[CH]P + hydrogen atom ([H])", "enthalpy_of_homolysis_kj_per_mol": 373.7}
{"bond": "P-H", "radicals_formed": "O=CC[PH] + hydrogen atom ([H])", "enthalpy_of_homolysis_kj_per_mol": 343.2}
{"bond": "C-C", "radicals_formed": "formyl radical ([CH]=O) + [CH2]P", "enthalpy_of_homolysis_kj_per_mol": 336.4}
{"bond": "C-P", "radicals_formed": "[CH2]C=O + [PH2]", "enthalpy_of_homolysis_kj_per_mol": 271.8}

N#Cc1cncnc1N

{"bond": "C-C", "radicals_formed": "[C]#N + Nc1[c]cncn1", "enthalpy_of_homolysis_kj_per_mol": 566.5}
{"bond": "C-N", "radicals_formed": "N#Cc1[c]ncnc1 + amino radical ([NH2])", "enthalpy_of_homolysis_kj_per_mol": 469.7}
{"bond": "C-H", "radicals_formed": "N#Cc1cn[c]nc1N + hydrogen atom ([H])", "enthalpy_of_homolysis_kj_per_mol": 456.1}
{"bond": "C-H", "radicals_formed": "N#Cc1[c]ncnc1N + hydrogen atom ([H])", "enthalpy_of_homolysis_kj_per_mol": 453.1}
{"bond": "N-H", "radicals_formed": "N#Cc1cncnc1[NH] + hydrogen atom ([H])", "enthalpy_of_homolysis_kj_per_mol": 439.4}

O=C(OCF)C(O)F

{"bond": "C-F", "radicals_formed": "[CH2]OC(=O)C(O)F + fluorine atom ([F])", "enthalpy_of_homolysis_kj_per_mol": 479.6}
{"bond": "O-H", "radicals_formed": "[O]C(F)C(=O)OCF + hydrogen atom ([H])", "enthalpy_of_homolysis_kj_per_mol": 455.9}
{"bond": "C-H", "radicals_formed": "O=C(O[CH]F)C(O)F + hydrogen atom ([H])", "enthalpy_of_homolysis_kj_per_mol": 427.9}
{"bond": "C-F", "radicals_formed": "O=C([CH]O)OCF + fluorine atom ([F])", "enthalpy_of_homolysis_kj_per_mol": 423.1}
{"bond": "C-O", "radicals_formed": "O=C([CH]F)OCF + hydroxyl radical ([OH])", "enthalpy_of_homolysis_kj_per_mol": 405.1}
{"bond": "C-O", "radicals_formed": "O=[C]C(O)F + [O]CF", "enthalpy_of_homolysis_kj_per_mol": 399.5}
{"bond": "C-H", "radicals_formed": "O=C(OCF)[C](O)F + hydrogen atom ([H])", "enthalpy_of_homolysis_kj_per_mol": 377.8}
{"bond": "C-C", "radicals_formed": "O=[C]OCF + O[CH]F", "enthalpy_of_homolysis_kj_per_mol": 374.4}

N#Cc1cnc(F)nc1

{"bond": "C-C", "radicals_formed": "[C]#N + Fc1nc[c]cn1", "enthalpy_of_homolysis_kj_per_mol": 557.8}
{"bond": "C-F", "radicals_formed": "N#Cc1cn[c]nc1 + fluorine atom ([F])", "enthalpy_of_homolysis_kj_per_mol": 542.4}
{"bond": "C-H", "radicals_formed": "N#Cc1[c]nc(F)nc1 + hydrogen atom ([H])", "enthalpy_of_homolysis_kj_per_mol": 458.2}

CCC(=O)COC(C)=O

{"bond": "C-H", "radicals_formed": "[CH2]CC(=O)COC(C)=O + hydrogen atom ([H])", "enthalpy_of_homolysis_kj_per_mol": 426.0}
{"bond": "C-O", "radicals_formed": "CCC(=O)C[O] + acetyl radical (C[C]=O)", "enthalpy_of_homolysis_kj_per_mol": 415.0}
{"bond": "C-H", "radicals_formed": "[CH2]C(=O)OCC(=O)CC + hydrogen atom ([H])", "enthalpy_of_homolysis_kj_per_mol": 413.3}
{"bond": "C-C", "radicals_formed": "CCC(=O)CO[C]=O + methyl radical ([CH3])", "enthalpy_of_homolysis_kj_per_mol": 401.8}
{"bond": "C-H", "radicals_formed": "C[CH]C(=O)COC(C)=O + hydrogen atom ([H])", "enthalpy_of_homolysis_kj_per_mol": 383.2}
{"bond": "C-H", "radicals_formed": "CCC(=O)[CH]OC(C)=O + hydrogen atom ([H])", "enthalpy_of_homolysis_kj_per_mol": 379.9}
{"bond": "C-C", "radicals_formed": "methyl radical ([CH3]) + [CH2]C(=O)COC(C)=O", "enthalpy_of_homolysis_kj_per_mol": 355.6}
{"bond": "C-C", "radicals_formed": "ethyl radical ([CH2]C) + CC(=O)OC[C]=O", "enthalpy_of_homolysis_kj_per_mol": 354.8}
{"bond": "C-C", "radicals_formed": "CC[C]=O + [CH2]OC(C)=O", "enthalpy_of_homolysis_kj_per_mol": 342.8}
{"bond": "C-O", "radicals_formed": "[CH2]C(=O)CC + CC([O])=O", "enthalpy_of_homolysis_kj_per_mol": 342.1}